Deprotonation enthalpies (calculated, isolated molecules, 298.15 K, ±3 kJ/mol)

CC(=O)Nc1ccc(OC(C)=O)c(N)c1

ion formed: atom, deprotonation enthalpy (kJ/mol)
- CC(=O)[N-]c1ccc(OC(C)=O)c(N)c1: N, 1439.4
- CC(=O)Nc1ccc(OC(C)=O)c([NH-])c1: N, 1485.5
- [CH2-]C(=O)Oc1ccc(NC(C)=O)cc1N: C, 1495.6
- [CH2-]C(=O)Nc1ccc(OC(C)=O)c(N)c1: C, 1527.3

CC(=O)Nc1ccc(S)c(-c2ccccc2)c1

- CC(=O)Nc1ccc([S-])c(-c2ccccc2)c1: S, 1391.6
- CC(=O)[N-]c1ccc(S)c(-c2ccccc2)c1: N, 1438.5
- [CH2-]C(=O)Nc1ccc(S)c(-c2ccccc2)c1: C, 1520.8

CC(=O)Oc1cc(C#N)ccc1O

- CC(=O)Oc1cc(C#N)ccc1[O-]: O, 1364.2
- [CH2-]C(=O)Oc1cc(C#N)ccc1O: C, 1425.5

CC(=O)Oc1cc(C(C)(C)C)ccc1N(C)C

- [CH2-]C(=O)Oc1cc(C(C)(C)C)ccc1N(C)C: C, 1516.0

CC(=O)Oc1cc(C(C)C)ccc1C(C)(C)C

- [CH2-]C(=O)Oc1cc(C(C)C)ccc1C(C)(C)C: C, 1506.6

CC(=O)Oc1cc(C(N)=O)ccc1C

- CC(=O)Oc1cc(C([NH-])=O)ccc1C: N, 1470.3
- [CH2-]C(=O)Oc1cc(C(N)=O)ccc1C: C, 1487.8

CC(=O)Oc1cc(C(N)=O)ccc1N(C)C

- CC(=O)Oc1cc(C([NH-])=O)ccc1N(C)C: N, 1477.5
- [CH2-]C(=O)Oc1cc(C(N)=O)ccc1N(C)C: C, 1490.3

CC(=O)Oc1cc(C=O)ccc1C(C)C

- [CH2-]C(=O)Oc1cc(C=O)ccc1C(C)C: C, 1486.9

CC(=O)Oc1cc(N(C)C)ccc1C1CC1

- [CH2-]C(=O)Oc1cc(N(C)C)ccc1C1CC1: C, 1520.2

CC(=O)Oc1cc(N)ccc1C(C)C

- CC(=O)Oc1cc([NH-])ccc1C(C)C: N, 1510.4
- [CH2-]C(=O)Oc1cc(N)ccc1C(C)C: C, 1515.9

CC(=O)Oc1cc(S(C)(=O)=O)ccc1C1CC1

- [CH2-]C(=O)Oc1cc(S(C)(=O)=O)ccc1C1CC1: C, 1476.8
- [CH2-]S(=O)(=O)c1ccc(C2CC2)c(OC(C)=O)c1: C, 1514.3

CC(=O)Oc1cc(S)ccc1C#N

- CC(=O)Oc1cc([S-])ccc1C#N: S, 1353.2
- [CH2-]C(=O)Oc1cc(S)ccc1C#N: C, 1471.9